Bond strengths (computed, gas phase, 298.15 K, machine-learned potential, ±0.5 kcal/mol)

**FC(=Cc1ccccc1)C1CC1**

bond: radicals formed, bond dissociation enthalpy (kcal/mol)
C-F: [F] (fluorine atom) + [C](=Cc1ccccc1)C1CC1, 122.8
C-C: [CH]=C(F)C1CC1 + [c]1ccccc1 (phenyl radical), 119.3
C-C: F[C]=Cc1ccccc1 + [CH]1CC1, 115.2
C-H: FC(=[C]c1ccccc1)C1CC1 + [H] (hydrogen atom), 105.8
C-H: FC(=Cc1[c]cccc1)C1CC1 + [H] (hydrogen atom), 111.4
C-H: FC(=Cc1c[c]ccc1)C1CC1 + [H] (hydrogen atom), 112.5
C-H: FC(=Cc1cc[c]cc1)C1CC1 + [H] (hydrogen atom), 112.1
C-H: FC(=Cc1ccccc1)[C]1CC1 + [H] (hydrogen atom), 93.0
C-H: FC(=Cc1ccccc1)C1[CH]C1 + [H] (hydrogen atom), 108.8

**CCCOCN(C)C**

C-C: [CH3] (methyl radical) + [CH2]COCN(C)C, 90.6
C-C: [CH2]C (ethyl radical) + [CH2]OCN(C)C, 85.9
C-O: [CH2]CC + CN(C)C[O], 85.5
C-O: CCC[O] + [CH2]N(C)C, 81.4
C-N: [CH2]OCCC + C[N]C, 80.2
C-N: CCCOC[N]C + [CH3] (methyl radical), 80.0
C-H: [CH2]CCOCN(C)C + [H] (hydrogen atom), 101.5
C-H: C[CH]COCN(C)C + [H] (hydrogen atom), 99.6
C-H: CC[CH]OCN(C)C + [H] (hydrogen atom), 95.0
C-H: CCCO[CH]N(C)C + [H] (hydrogen atom), 93.4
C-H: [CH2]N(C)COCCC + [H] (hydrogen atom), 92.7

**COC(=O)C(CO)Cc1ccc(F)cc1**

C-O: [CH3] (methyl radical) + [O]C(=O)C(CO)Cc1ccc(F)cc1, 89.4
C-O: C[O] (methoxy radical) + O=[C]C(CO)Cc1ccc(F)cc1, 101.4
C-C: CO[C]=O + OC[CH]Cc1ccc(F)cc1, 95.2
C-C: COC(=O)[CH]Cc1ccc(F)cc1 + [CH2]O, 83.4
C-O: [CH2]C(Cc1ccc(F)cc1)C(=O)OC + [OH] (hydroxyl radical), 96.8
C-C: COC(=O)[CH]CO + [CH2]c1ccc(F)cc1, 73.7
C-C: [CH2]C(CO)C(=O)OC + Fc1cc[c]cc1, 104.8
C-F: COC(=O)C(CO)Cc1cc[c]cc1 + [F] (fluorine atom), 126.6
C-H: [CH2]OC(=O)C(CO)Cc1ccc(F)cc1 + [H] (hydrogen atom), 100.5
C-H: COC(=O)[C](CO)Cc1ccc(F)cc1 + [H] (hydrogen atom), 94.3
C-H: COC(=O)C([CH]O)Cc1ccc(F)cc1 + [H] (hydrogen atom), 94.5
O-H: COC(=O)C(C[O])Cc1ccc(F)cc1 + [H] (hydrogen atom), 107.2
C-H: COC(=O)C([CH]c1ccc(F)cc1)CO + [H] (hydrogen atom), 89.2
C-H: COC(=O)C(CO)Cc1[c]cc(F)cc1 + [H] (hydrogen atom), 112.8
C-H: COC(=O)C(CO)Cc1c[c]c(F)cc1 + [H] (hydrogen atom), 115.1

**O=Cc1ccc(F)cc1**

C-C: [CH]=O (formyl radical) + Fc1cc[c]cc1, 100.0
C-F: O=Cc1cc[c]cc1 + [F] (fluorine atom), 126.7
C-H: O=[C]c1ccc(F)cc1 + [H] (hydrogen atom), 91.0
C-H: O=Cc1[c]cc(F)cc1 + [H] (hydrogen atom), 113.7
C-H: O=Cc1c[c]c(F)cc1 + [H] (hydrogen atom), 115.6

**COCN(CO)C(=O)O**

C-O: [CH3] (methyl radical) + [O]CN(CO)C(=O)O, 84.8
C-O: C[O] (methoxy radical) + [CH2]N(CO)C(=O)O, 83.3
C-N: [CH2]OC + O=C(O)[N]CO, 93.4
C-N: COC[N]C(=O)O + [CH2]O, 95.1
C-O: [CH2]N(COC)C(=O)O + [OH] (hydroxyl radical), 93.2
C-N: COC[N]CO + O=[C]O, 100.0
C-O: COCN([C]=O)CO + [OH] (hydroxyl radical), 109.1
C-H: [CH2]OCN(CO)C(=O)O + [H] (hydrogen atom), 97.3
C-H: CO[CH]N(CO)C(=O)O + [H] (hydrogen atom), 97.7
C-H: COCN([CH]O)C(=O)O + [H] (hydrogen atom), 94.7
O-H: COCN(C[O])C(=O)O + [H] (hydrogen atom), 107.2
O-H: COCN(CO)C([O])=O + [H] (hydrogen atom), 109.3

**COc1c(S(N)(=O)=O)cnc(C(=O)O)c1C(Cl)(C#N)N[Si](C)(C)C**

C-O: [CH3] (methyl radical) + C[Si](C)(C)NC(Cl)(C#N)c1c(C(=O)O)ncc(S(N)(=O)=O)c1[O], 73.6
C-O: C[O] (methoxy radical) + C[Si](C)(C)NC(Cl)(C#N)c1[c]c(S(N)(=O)=O)cnc1C(=O)O, 99.6
C-S: COc1[c]cnc(C(=O)O)c1C(Cl)(C#N)N[Si](C)(C)C + N[S](=O)=O, 84.9
N-S: COc1c([S](=O)=O)cnc(C(=O)O)c1C(Cl)(C#N)N[Si](C)(C)C + [NH2] (amino radical), 80.9
C-C: COc1c(C(Cl)(C#N)N[Si](C)(C)C)[c]ncc1S(N)(=O)=O + O=[C]O, 96.1
C-O: COc1c(S(N)(=O)=O)cnc([C]=O)c1C(Cl)(C#N)N[Si](C)(C)C + [OH] (hydroxyl radical), 111.1
C-C: COc1[c]c(C(=O)O)ncc1S(N)(=O)=O + C[Si](C)(C)N[C](Cl)C#N, 77.8
C-Cl: COc1c(S(N)(=O)=O)cnc(C(=O)O)c1[C](C#N)N[Si](C)(C)C + [Cl] (chlorine atom), 51.3
C-C: COc1c(S(N)(=O)=O)cnc(C(=O)O)c1[C](Cl)N[Si](C)(C)C + [C]#N, 91.1
C-N: COc1c(S(N)(=O)=O)cnc(C(=O)O)c1[C](Cl)C#N + C[Si](C)(C)[NH], 80.2
N-Si: COc1c(S(N)(=O)=O)cnc(C(=O)O)c1C([NH])(Cl)C#N + C[Si](C)C, 112.3
C-Si: COc1c(S(N)(=O)=O)cnc(C(=O)O)c1C(Cl)(C#N)N[Si](C)C + [CH3] (methyl radical), 94.3
C-H: [CH2]Oc1c(S(N)(=O)=O)cnc(C(=O)O)c1C(Cl)(C#N)N[Si](C)(C)C + [H] (hydrogen atom), 100.9
N-H: COc1c(S([NH])(=O)=O)cnc(C(=O)O)c1C(Cl)(C#N)N[Si](C)(C)C + [H] (hydrogen atom), 110.2
C-H: COc1c(S(N)(=O)=O)[c]nc(C(=O)O)c1C(Cl)(C#N)N[Si](C)(C)C + [H] (hydrogen atom), 112.0
O-H: COc1c(S(N)(=O)=O)cnc(C([O])=O)c1C(Cl)(C#N)N[Si](C)(C)C + [H] (hydrogen atom), 113.2
N-H: COc1c(S(N)(=O)=O)cnc(C(=O)O)c1C(Cl)(C#N)[N][Si](C)(C)C + [H] (hydrogen atom), 106.2
C-H: [CH2][Si](C)(C)NC(Cl)(C#N)c1c(C(=O)O)ncc(S(N)(=O)=O)c1OC + [H] (hydrogen atom), 101.4

**COc1ccc(C2CCC2)cc1 ((4-methoxyphenyl)cyclobutane)**

C-O: [CH3] (methyl radical) + [O]c1ccc(C2CCC2)cc1, 63.3
C-O: C[O] (methoxy radical) + [c]1ccc(C2CCC2)cc1, 101.7
C-C: COc1cc[c]cc1 + [CH]1CCC1, 104.5
C-H: [CH2]Oc1ccc(C2CCC2)cc1 + [H] (hydrogen atom), 97.4
C-H: COc1[c]cc(C2CCC2)cc1 + [H] (hydrogen atom), 112.4
C-H: COc1c[c]c(C2CCC2)cc1 + [H] (hydrogen atom), 111.9
C-H: COc1ccc([C]2CCC2)cc1 + [H] (hydrogen atom), 86.2
C-H: COc1ccc(C2[CH]CC2)cc1 + [H] (hydrogen atom), 100.3
C-H: COc1ccc(C2C[CH]C2)cc1 + [H] (hydrogen atom), 100.3

**C#CCC(O)(O)OC**

C-C: [C]#C + [CH2]C(O)(O)OC, 127.3
C-C: C#C[CH2] + CO[C](O)O, 79.1
C-O: C#CC[C](O)OC + [OH] (hydroxyl radical), 104.7
C-O: C#CC[C](O)O + C[O] (methoxy radical), 93.0
C-O: C#CCC([O])(O)O + [CH3] (methyl radical), 88.4
C-H: [C]#CCC(O)(O)OC + [H] (hydrogen atom), 133.1
C-H: C#C[CH]C(O)(O)OC + [H] (hydrogen atom), 91.9
O-H: C#CCC([O])(O)OC + [H] (hydrogen atom), 111.2
C-H: C#CCC(O)(O)O[CH2] + [H] (hydrogen atom), 97.4